# Geometry (calculated, gas phase, Å, at the energy minimum)

49
C16H25N5O3
N -1.879 -0.234 -3.226
C 2.726 0.466 -0.378
C 1.263 -0.984 1.030
C 1.722 1.378 1.886
N 0.007 -0.629 0.662
H -3.190 -1.585 0.447
C -3.971 1.785 -1.657
H -1.547 -3.384 -0.494
H 4.874 -0.967 0.695
H 5.595 0.475 1.418
C 4.683 0.070 0.980
C 2.219 0.172 1.052
H 1.627 2.891 0.516
H 0.654 3.117 1.800
H 3.493 -0.663 2.686
C -1.181 -1.766 -1.826
O -1.147 -2.341 1.793
H 1.049 1.006 2.660
C -4.757 -0.462 -1.497
C 3.498 0.120 1.932
C 3.142 1.529 2.482
H 3.198 1.667 3.559
C -2.505 0.095 -0.732
H 4.296 1.934 -0.057
H -0.191 0.360 0.599
C -2.401 -0.836 0.487
H 4.770 0.639 -1.140
N -1.244 -1.062 -3.921
C -1.888 -0.614 -1.901
H -5.784 -0.107 -1.440
H -4.697 -1.398 -0.946
N -3.886 0.541 -0.904
H -2.550 -0.257 1.398
H -3.650 1.678 -2.700
H 0.150 -2.909 -0.605
C 4.201 0.863 -0.239
N 1.014 2.416 1.166
H -3.356 2.544 -1.177
C -0.872 -2.534 -0.599
O 1.573 -2.142 1.294
H 3.715 2.317 1.994
H -5.005 2.128 -1.648
H -1.929 1.003 -0.533
C -1.083 -1.595 0.606
H -4.521 -0.664 -2.550
H 2.657 -0.458 -0.956
H -0.260 -2.710 1.916
H 2.116 1.207 -0.895
O -0.751 -2.100 -3.038

Structure: CN(C)[C@H]1C[C@](O)(NC(=O)[C@]23CCC[C@H]2C[C@H]3N)Cc2onnc21

49
C16H25N5O3
H -0.455 2.830 4.491
C 0.390 1.990 2.683
C 0.147 0.763 4.737
H -3.236 0.469 1.322
H -1.510 1.177 -2.046
H 3.090 -0.739 -5.033
C -1.263 0.145 -1.805
H 3.549 -2.635 -2.839
C -0.836 0.123 3.757
H 0.029 -1.976 -0.688
O -1.307 -0.894 1.065
H 1.203 -2.894 -2.602
C 2.203 -1.255 -4.670
N 2.136 -1.094 -3.219
C -2.156 1.512 2.687
H -1.992 -0.237 -1.090
C 0.374 2.182 4.204
H 1.648 -1.296 -0.608
N 0.094 0.641 0.170
H -0.218 0.747 5.764
H 1.548 0.471 -2.474
C -1.249 -0.716 -3.007
C -0.278 -1.586 -3.373
N -1.851 -1.793 -4.844
H -3.938 1.875 1.775
N -3.053 1.438 1.555
O -2.249 -0.787 -3.875
C -0.660 0.145 1.175
C 0.988 -1.817 -2.621
H 0.559 1.525 0.280
C 0.730 -1.312 -1.192
H 1.288 2.638 4.580
O 0.988 1.003 -1.868
H 4.215 -1.007 -3.076
C -0.710 0.959 2.440
H 3.407 -1.407 -1.565
C 3.391 -1.566 -2.640
H 1.361 1.584 2.384
H -2.997 -0.267 3.655
H -0.691 -0.947 3.639
H 0.223 2.920 2.136
H 1.091 0.215 4.713
C 0.145 0.110 -1.184
H 2.264 -2.310 -4.964
H -2.101 2.556 2.997
N -0.722 -2.220 -4.512
H -2.603 1.002 4.838
H 1.331 -0.814 -5.143
C -2.314 0.548 3.889

Structure: CN(C)[C@H]1C[C@](O)(NC(=O)[C@]23CCC[C@H]2C[C@@H]3N)Cc2onnc21

49
C16H25N5O3
N -0.933 0.935 -3.540
C 1.978 1.650 -0.515
C -2.474 -0.202 -0.469
H -2.228 0.590 0.246
C 1.520 -0.885 0.901
C -0.121 -1.955 -1.458
H 3.783 0.646 3.910
N 4.165 0.812 2.988
H -5.516 -0.927 -1.695
O 2.123 -1.922 0.615
C -0.559 -1.869 0.020
O -0.351 -3.095 0.662
H 3.630 -1.177 2.363
C 3.615 -0.138 2.036
H -4.087 1.758 0.234
H 0.349 1.115 2.447
C -4.423 1.221 -0.652
H -2.572 -2.362 -0.389
H 3.368 1.974 1.009
H 5.166 0.685 3.059
C 2.210 0.330 1.493
C 3.017 1.107 0.443
H 1.030 3.233 0.673
H 1.784 2.115 2.584
C -4.430 -0.895 -1.754
H 0.611 -3.198 0.708
C -2.049 -1.556 0.124
H 5.186 0.533 0.546
H 0.964 -2.002 -1.525
H 4.110 -0.789 -0.003
H -4.065 -1.919 -1.736
H -0.530 -2.871 -1.885
H -0.315 0.008 0.999
H -4.095 1.771 -1.542
H -2.341 -1.600 1.172
C 1.251 1.435 1.922
C -0.660 -0.761 -2.147
H 1.546 0.879 -1.154
C 0.939 2.156 0.548
N -1.784 1.056 -2.627
H -4.151 -0.443 -2.715
O -0.154 -0.257 -3.266
C 4.185 0.108 0.600
H 2.323 2.463 -1.150
N -3.927 -0.148 -0.611
H -0.082 1.969 0.212
C -1.677 0.024 -1.720
N 0.185 -0.801 0.681
H -5.512 1.198 -0.642

Structure: CN(C)[C@H]1C[C@](O)(NC(=O)[C@]23CCC[C@@H]2C[C@H]3N)Cc2onnc21

49
C16H25N5O3
H 2.904 -0.608 -3.684
C -1.333 1.856 -0.375
H 2.563 -1.759 -0.201
C -0.059 0.947 1.628
H -2.448 2.217 4.824
H 0.333 0.018 2.037
H -0.359 -2.282 -2.349
C 1.123 -1.929 -3.960
H -0.645 -1.176 -0.664
C 2.857 -3.148 -1.819
C -1.163 -0.077 4.269
H 3.423 -3.810 -1.166
C 0.967 -0.005 -1.131
H 1.249 -4.426 -2.616
H -0.423 -0.684 3.755
N -2.000 4.028 2.463
C -2.879 1.549 4.068
C 2.765 -1.722 -1.274
C -0.869 1.719 2.683
N 1.092 0.539 -3.812
C 1.834 -0.657 -3.453
H 1.175 0.711 -4.806
H -2.155 1.596 -1.041
H 1.778 -2.660 -4.432
H 0.290 -1.709 -4.623
N -1.847 0.816 3.337
H -3.482 2.141 3.387
O -2.310 4.029 0.296
H -0.495 2.224 -0.968
H 0.980 -3.808 -0.985
N -2.463 4.748 1.550
C 1.391 -3.561 -1.968
H 1.473 1.340 -3.322
H 3.349 -3.149 -2.794
H -0.191 2.135 3.442
H -1.893 -0.745 4.720
O -2.049 -0.142 0.769
C -1.530 2.838 1.954
C -1.733 2.879 0.616
H -2.217 0.037 1.719
H -0.662 0.485 5.068
H 3.667 -1.130 -1.420
H 0.788 1.548 1.301
C 1.555 -1.094 -1.988
H -3.525 0.829 4.565
C 0.717 -2.308 -2.514
C -0.910 0.594 0.398
N -0.185 -0.300 -0.492
O 1.550 1.067 -0.993

Structure: CN(C)[C@H]1C[C@](O)(NC(=O)[C@@]23CCC[C@@H]2C[C@H]3N)Cc2onnc21